Electron affinities of radicals, computed (isolated molecules, 298.15 K, from a machine-learned potential, ±0.5 kcal/mol):

radical                  anion                     electron affinity (kcal/mol)
[CH2]C(=O)NC1CC(C)OC1=O  [CH2-]C(=O)NC1CC(C)OC1=O  42.6
CC(=O)[N]C1CC(C)OC1=O    CC(=O)[N-]C1CC(C)OC1=O    71.6
CC(=O)N[C]1CC(C)OC1=O    CC(=O)N[C-]1CC(C)OC1=O    40.9